Relaxed molecules: calculated positions (Å); atoms in the order of the SMILES, hydrogens last

CC(=O)CC[C@@H](O)[C@@H](O)[S@](C)=O

atom x y z
C1 2.523 -0.363 -2.835
C2 2.000 -0.318 -1.425
O3 2.448 0.472 -0.615
C4 0.903 -1.296 -1.092
C5 0.526 -1.444 0.379
C6 -0.091 -0.229 1.083
O7 0.854 0.672 1.620
C8 -1.050 0.525 0.187
O9 -2.114 -0.282 -0.198
S10 -1.772 2.042 0.969
C11 -2.198 1.362 2.571
O12 -3.066 2.126 0.211
H13 1.696 -0.349 -3.544
H14 3.062 -1.298 -2.988
H15 3.189 0.474 -3.013
H16 0.028 -1.016 -1.687
H17 1.207 -2.269 -1.487
H18 -0.202 -2.254 0.435
H19 1.395 -1.748 0.964
H20 -0.660 -0.616 1.929
H21 1.560 0.764 0.963
H22 -0.519 0.949 -0.676
H23 -2.851 0.339 -0.372
H24 -2.854 2.096 3.032
H25 -2.726 0.421 2.432
H26 -1.291 1.241 3.159

Bonds of each atom but hydrogen, with their lengths:
C1: C2 1.505, H13 1.089, H14 1.090, H15 1.084
C2: C1 1.505, O3 1.217, C4 1.507
O3: C2 1.217
C4: C2 1.507, C5 1.526, H16 1.095, H17 1.093
C5: C4 1.526, C6 1.534, H18 1.091, H19 1.091
C6: C5 1.534, O7 1.412, C8 1.514, H20 1.091
O7: C6 1.412, H21 0.969
C8: C6 1.514, O9 1.390, S10 1.853, H22 1.098
O9: C8 1.390, H23 0.979
S10: C8 1.853, C11 1.792, O12 1.502
C11: S10 1.792, H24 1.087, H25 1.088, H26 1.088
O12: S10 1.502

Angles: C1–C2–O3 121°, C1–C2–C4 116°, O3–C2–C4 123°, C2–C4–C5 117°, C4–C5–C6 118°, C5–C6–O7 114°, C5–C6–C8 112°, O7–C6–C8 109°, C6–C8–O9 111°, C6–C8–S10 114°, O9–C8–S10 107°, C8–S10–C11 99°, C8–S10–O12 100°, C11–S10–O12 106°

C6 [C@@H]: H20, O7, C8 clockwise seen from C5
C8 [C@@H]: H22, O9, S10 clockwise seen from C6

FC(F)(F)Oc1ccc(CCl)s1

atom x y z
F1 -0.121 2.722 -3.345
C2 -0.489 1.797 -2.484
F3 -0.960 0.750 -3.154
F4 -1.481 2.271 -1.738
O5 0.603 1.480 -1.743
C6 0.407 0.537 -0.756
C7 0.460 -0.814 -0.896
C8 0.286 -1.461 0.358
C9 0.112 -0.590 1.397
C10 -0.085 -0.935 2.825
Cl11 1.374 -0.588 3.814
S12 0.158 1.047 0.868
H13 0.619 -1.308 -1.840
H14 0.294 -2.533 0.492
H15 -0.283 -1.999 2.923
H16 -0.895 -0.375 3.282

Bonds of each atom but hydrogen, with their lengths:
F1: C2 1.316
C2: F1 1.316, F3 1.329, F4 1.329, O5 1.357
F3: C2 1.329
F4: C2 1.329
O5: C2 1.357, C6 1.379
C6: O5 1.379, C7 1.359, S12 1.720
C7: C6 1.359, C8 1.422, H13 1.077
C8: C7 1.422, C9 1.367, H14 1.080
C9: C8 1.367, C10 1.482, S12 1.721
C10: C9 1.482, Cl11 1.796, H15 1.087, H16 1.086
Cl11: C10 1.796
S12: C6 1.720, C9 1.721

Angles: F1–C2–F3 109°, F1–C2–F4 109°, F1–C2–O5 107°, F3–C2–F4 107°, F3–C2–O5 112°, F4–C2–O5 112°, C2–O5–C6 116°, O5–C6–C7 127°, O5–C6–S12 120°, C7–C6–S12 113°, C6–C7–C8 111°, C7–C8–C9 113°, C8–C9–C10 127°, C8–C9–S12 112°, C10–C9–S12 121°, C9–C10–Cl11 112°, C6–S12–C9 91°

C#CCC1=CCC[C@@H]1P(C)C

atom x y z
C1 -0.236 3.278 -2.536
C2 0.390 2.279 -2.285
C3 1.134 1.060 -1.959
C4 0.996 0.688 -0.511
C5 1.990 0.540 0.368
C6 1.491 0.145 1.730
C7 -0.031 0.373 1.620
C8 -0.347 0.388 0.110
P9 -1.058 -1.155 -0.649
C10 -2.630 -1.279 0.293
C11 -0.083 -2.456 0.206
H12 -0.784 4.157 -2.766
H13 0.753 0.248 -2.584
H14 2.187 1.198 -2.205
H15 3.038 0.671 0.132
H16 1.735 -0.898 1.946
H17 1.936 0.745 2.525
H18 -0.277 1.349 2.039
H19 -0.606 -0.368 2.175
H20 -1.068 1.172 -0.144
H21 -3.113 -2.225 0.051
H22 -2.479 -1.228 1.371
H23 -3.299 -0.475 -0.012
H24 -0.166 -2.403 1.291
H25 0.965 -2.366 -0.079
H26 -0.439 -3.431 -0.126

Bonds of each atom but hydrogen, with their lengths:
C1: C2 1.205, H12 1.061
C2: C1 1.205, C3 1.465
C3: C2 1.465, C4 1.501, H13 1.093, H14 1.090
C4: C3 1.501, C5 1.335, C8 1.510
C5: C4 1.335, C6 1.503, H15 1.082
C6: C5 1.503, C7 1.543, H16 1.093, H17 1.091
C7: C6 1.543, C8 1.543, H18 1.090, H19 1.090
C8: C4 1.510, C7 1.543, P9 1.861, H20 1.095
P9: C8 1.861, C10 1.837, C11 1.837
C10: P9 1.837, H21 1.089, H22 1.090, H23 1.089
C11: P9 1.837, H24 1.089, H25 1.090, H26 1.090

Angles: C1–C2–C3 179°, C2–C3–C4 112°, C3–C4–C5 126°, C3–C4–C8 122°, C5–C4–C8 112°, C4–C5–C6 112°, C5–C6–C7 103°, C6–C7–C8 106°, C4–C8–C7 103°, C4–C8–P9 110°, C7–C8–P9 118°, C8–P9–C10 100°, C8–P9–C11 101°, C10–P9–C11 100°